Binding of pairs of molecules, computed (isolated molecules, best geometry found, against the relaxed molecules far apart, from a machine-learned potential, ±0.1 kcal/mol)

| pair | energy gained on contact (kcal/mol) | closest contact |
| --- | --- | --- |
| [SiH3]C/C=C/Cl with CBr (bromomethane) | 3.9 | H···H 2.38 Å |
| O=C=CCCCl with CS (methanethiol) | 4.0 | O···H 2.55 Å |
| CSCB(C)C with CC(N)=O (acetamide) | 4.1 | H···O 2.43 Å |
| C/C(CO)=N/O with c1ccsc1 (thiophene) | 4.7 | H···C 2.45 Å |
| O=C(O)NCF with CSC (dimethyl sulfide) | 6.9 | H···S 2.44 Å |
| C=C=CCCN with O (water) | 7.0 | N···H 1.93 Å |
| C=NCC(N)=O with ClC(Cl)Cl (chloroform) | 7.2 | O···H 2.04 Å |
| CO (methanol) with c1ccncc1 (pyridine) | 7.2 | H···N 1.92 Å |
| O=C=C[C@@H]1CO1 with NC=O (formamide) | 9.3 | O···H 1.92 Å |
| CCCC(N)=S with O (water) | 9.8 | H···O 1.93 Å |
| NC(=O)C=O with CCO (ethanol) | 10.0 | O···H 1.94 Å |
| C[NH3+] (methylammonium) with c1ccoc1 (furan) | 15.0 | H···C 2.21 Å |